**Tautomeric equilibria, computed (isolated molecules, 298.15 K, machine-learned potential, ±0.018 eV)**

tautomer A            tautomer B            ΔH (A to B) (eV)  ΔG (A to B) (eV)
O=CCN=CC[N+](=O)[O-]  O=[N+]([O-])CC=NC=CO  -0.043            -0.001
O=CCN=CC[N+](=O)[O-]  [O-][N+](O)=C=CNC=CO  1.899             1.898
O=CCN=CC[N+](=O)[O-]  O=CCNC=C=[N+]([O-])O  1.650             1.636
O=CCN=CC[N+](=O)[O-]  O=CCN=CC=[N+]([O-])O  0.178             0.227